Computed conformers (isolated molecules, atoms numbered as in the SMILES, hydrogens last, machine-learned potential, ±0.1 kcal/mol)

C=C[C@H]1C[C@@H](/C=N/O)NC[C@H]1Cl

conformer: shape | relative energy (kcal/mol)
- 1: C1-C2-C3-C4 120°; C4-C5-C6-N7 -1°; C6-N7-O8-H21 -180°; C2 on C3 equatorial; C6 on C5 equatorial; Cl12 on C11 axial | 0.00
- 2: C1-C2-C3-C4 2°; C4-C5-C6-N7 -1°; C6-N7-O8-H21 -179°; C2 on C3 equatorial; C6 on C5 equatorial; Cl12 on C11 axial | 0.50
- 3: C1-C2-C3-C4 120°; C4-C5-C6-N7 -107°; C6-N7-O8-H21 179°; C2 on C3 equatorial; C6 on C5 equatorial; Cl12 on C11 axial | 0.83
- 4: C1-C2-C3-C4 119°; C4-C5-C6-N7 109°; C6-N7-O8-H21 -178°; C2 on C3 equatorial; C6 on C5 equatorial; Cl12 on C11 axial | 0.93
- 5: C1-C2-C3-C4 -1°; C4-C5-C6-N7 -108°; C6-N7-O8-H21 178°; C2 on C3 equatorial; C6 on C5 equatorial; Cl12 on C11 axial | 1.42

C=C[C@H]1C[C@H](/C=N/OC(C)=O)CC[C@H]1CO

- 1: C1-C2-C3-C4 120°; C4-C5-C6-N7 -118°; C6-N7-O8-C9 -176°; N7-O8-C9-C10 1°; C13-C14-C15-O16 -175°; C2 on C3 axial; C6 on C5 equatorial; C15 on C14 equatorial | 0.00
- 2: C1-C2-C3-C4 117°; C4-C5-C6-N7 -121°; C6-N7-O8-C9 -178°; N7-O8-C9-C10 180°; C13-C14-C15-O16 53°; C2 on C3 axial; C6 on C5 equatorial; C15 on C14 equatorial | 0.16
- 3: C1-C2-C3-C4 116°; C4-C5-C6-N7 117°; C6-N7-O8-C9 172°; N7-O8-C9-C10 176°; C13-C14-C15-O16 -65°; C2 on C3 axial; C6 on C5 equatorial; C15 on C14 equatorial | 0.30
- 4: C1-C2-C3-C4 116°; C4-C5-C6-N7 119°; C6-N7-O8-C9 -176°; N7-O8-C9-C10 -180°; C13-C14-C15-O16 -62°; C2 on C3 axial; C6 on C5 equatorial; C15 on C14 equatorial | 0.68

C=C[C@H]1C[C@H](/C=N/OC(C)=O)CC[C@@H]1CO

- 1: C1-C2-C3-C4 9°; C4-C5-C6-N7 118°; C6-N7-O8-C9 -180°; N7-O8-C9-C10 0°; C13-C14-C15-O16 174°; C2 on C3 axial; C6 on C5 equatorial; C15 on C14 axial | 0.00
- 2: C1-C2-C3-C4 9°; C4-C5-C6-N7 117°; C6-N7-O8-C9 178°; N7-O8-C9-C10 177°; C13-C14-C15-O16 176°; C2 on C3 axial; C6 on C5 equatorial; C15 on C14 axial | 0.31
- 3: C1-C2-C3-C4 116°; C4-C5-C6-N7 117°; C6-N7-O8-C9 173°; N7-O8-C9-C10 176°; C13-C14-C15-O16 59°; C2 on C3 axial; C6 on C5 equatorial; C15 on C14 axial | 0.81
- 4: C1-C2-C3-C4 -134°; C4-C5-C6-N7 -4°; C6-N7-O8-C9 173°; N7-O8-C9-C10 178°; C13-C14-C15-O16 59°; C2 on C3 axial; C6 on C5 equatorial; C15 on C14 axial | 0.81
- 5: C1-C2-C3-C4 115°; C4-C5-C6-N7 -123°; C6-N7-O8-C9 172°; N7-O8-C9-C10 177°; C13-C14-C15-O16 59°; C2 on C3 axial; C6 on C5 equatorial; C15 on C14 axial | 0.99